One bond to hydrogen stretched or pressed, calculated positions (Å) and forces (kcal/mol/Å, ±0.2). Atoms in the order of the SMILES, hydrogens last

molecule	bond	relaxed length (Å)	length (Å)	force on H, away from its neighbour (kcal/mol/Å)	energy above the relaxed shape (kcal/mol)
CO[C@@H]1C(=O)NC(=O)[C@@H]1C(C)=O	C9–H18	1.090	1.418	-102.5	22.6
CO/C=N/C(=O)CCC(C)=O	C1–H14	1.087	0.956	149.6	8.6
Fc1ccc([C@@H]2CN2)cc1	C10–H18	1.080	1.189	-65.7	4.0

CO[C@@H]1C(=O)NC(=O)[C@@H]1C(C)=O

atom x y z Fx Fy Fz
C1 -0.522 0.392 2.569 -0.2 -0.1 0.6
O2 -0.055 0.393 1.225 1.2 0.3 -2.0
C3 -0.949 -0.224 0.327 -6.5 -0.1 -1.8
C4 -0.794 -1.744 0.459 -0.3 0.2 -0.6
O5 -1.228 -2.450 1.333 0.2 0.1 -0.2
N6 0.016 -2.153 -0.583 0.4 -0.2 1.2
C7 0.324 -1.155 -1.495 -6.2 0.9 -5.6
O8 1.056 -1.286 -2.441 0.5 0.3 1.3
C9 -0.488 0.069 -1.102 -64.9 0.9 -50.9
C10 0.191 1.433 -1.236 -7.6 -1.0 -4.3
C11 1.684 1.502 -1.140 0.2 -1.4 0.4
O12 -0.511 2.403 -1.396 0.8 3.0 0.5
H13 -0.614 -0.622 2.956 0.0 0.1 0.0
H14 0.213 0.945 3.146 -0.1 -0.1 -0.2
H15 -1.490 0.893 2.633 -0.1 0.1 -0.1
H16 -1.977 0.088 0.524 0.8 -0.5 0.2
H17 0.368 -3.094 -0.668 0.0 0.7 -0.1
H18 -1.618 0.096 -1.958 81.9 -3.1 61.5
H19 1.997 2.541 -1.151 -0.4 -0.1 0.2
H20 2.126 0.962 -1.977 -0.1 -0.1 -0.2
H21 2.009 1.015 -0.221 0.4 0.1 0.0

CO/C=N/C(=O)CCC(C)=O

atom x y z Fx Fy Fz
C1 0.644 -4.138 1.070 101.9 -6.8 100.0
O2 0.445 -3.083 2.019 0.4 1.9 2.6
C3 0.488 -1.858 1.524 0.1 -0.5 -0.1
N4 0.652 -1.606 0.287 -0.4 0.0 0.1
C5 0.726 -0.236 -0.027 0.7 0.2 0.6
O6 1.348 0.568 0.631 -0.3 -0.5 -0.4
C7 0.009 0.128 -1.302 -0.5 -0.3 0.3
C8 -0.144 1.627 -1.433 -0.1 0.3 -0.4
C9 -1.017 2.201 -0.337 0.1 0.4 -0.1
C10 -0.950 3.690 -0.137 -0.4 -0.4 -0.7
O11 -1.727 1.491 0.342 -0.3 -0.1 0.2
H12 0.570 -5.056 1.640 1.8 -0.2 1.2
H13 1.623 -4.045 0.608 1.7 -0.6 1.9
H14 -0.029 -4.099 0.392 -105.7 6.5 -105.7
H15 0.352 -1.101 2.292 0.0 -0.2 -0.1
H16 0.581 -0.290 -2.131 0.1 0.0 -0.2
H17 -0.959 -0.371 -1.299 0.3 0.1 -0.2
H18 0.825 2.126 -1.405 0.0 0.0 0.0
H19 -0.608 1.887 -2.389 0.2 0.0 0.1
H20 -1.770 4.022 0.491 -0.1 0.1 0.2
H21 -0.002 3.923 0.349 0.7 0.2 0.4
H22 -0.963 4.213 -1.093 -0.1 -0.1 0.1

Fc1ccc([C@@H]2CN2)cc1

atom x y z Fx Fy Fz
F1 2.716 -2.904 0.203 0.3 0.1 0.1
C2 1.752 -1.967 0.198 0.8 -2.9 0.0
C3 2.114 -0.636 0.105 -0.4 0.4 0.0
C4 1.113 0.328 0.100 0.3 0.1 0.2
C5 -0.229 -0.039 0.184 0.7 -1.1 0.0
C6 -1.304 0.983 0.135 -0.4 0.2 -0.2
C7 -1.388 1.954 -0.984 -0.2 0.2 -0.2
N8 -0.903 2.382 0.333 -0.5 0.1 0.4
C9 -0.556 -1.390 0.284 -1.0 -0.9 0.1
C10 0.433 -2.367 0.291 -14.5 -59.5 4.5
H11 3.159 -0.369 0.045 -0.3 -0.2 0.0
H12 1.366 1.378 0.050 0.0 0.1 -0.1
H13 -2.249 0.674 0.566 0.2 0.0 0.0
H14 -2.365 2.282 -1.309 0.1 -0.1 0.1
H15 -0.624 1.918 -1.749 -0.1 0.0 0.1
H16 -1.635 2.880 0.825 0.5 -0.3 -0.3
H17 -1.594 -1.686 0.357 -0.3 0.0 0.0
H18 0.171 -3.524 0.377 14.9 63.8 -4.7